Interaction energies (calculated, gas phase, molecules kept rigid in the shapes that they have in contact, zero with the same shapes far apart, from a machine-learned potential, ±0.1 kcal/mol):

**CS/C=[N+](/C)[O-] and hydrogen cyanide, C#N, S···C**

{"distance_angstrom": 3.22, "energy_kcal_per_mol": -6.7}
{"distance_angstrom": 3.42, "energy_kcal_per_mol": -8.3}
{"distance_angstrom": 3.62, "energy_kcal_per_mol": -8.7}
{"distance_angstrom": 3.82, "energy_kcal_per_mol": -8.4}
{"distance_angstrom": 4.02, "energy_kcal_per_mol": -7.8}
{"distance_angstrom": 4.32, "energy_kcal_per_mol": -6.6}
{"distance_angstrom": 4.62, "energy_kcal_per_mol": -5.5}
{"distance_angstrom": 5.12, "energy_kcal_per_mol": -3.9}
{"distance_angstrom": 5.62, "energy_kcal_per_mol": -2.9}
{"distance_angstrom": 6.62, "energy_kcal_per_mol": -1.6}
{"distance_angstrom": 7.62, "energy_kcal_per_mol": -1.0}
{"distance_angstrom": 9.62, "energy_kcal_per_mol": -0.5}

**C#C/C(C)=N/O and acetone, CC(C)=O, H···O**

{"distance_angstrom": 1.39, "energy_kcal_per_mol": -2.4}
{"distance_angstrom": 1.59, "energy_kcal_per_mol": -8.5}
{"distance_angstrom": 1.79, "energy_kcal_per_mol": -9.8}
{"distance_angstrom": 1.99, "energy_kcal_per_mol": -9.2}
{"distance_angstrom": 2.19, "energy_kcal_per_mol": -7.9}
{"distance_angstrom": 2.49, "energy_kcal_per_mol": -5.9}
{"distance_angstrom": 2.79, "energy_kcal_per_mol": -4.3}
{"distance_angstrom": 3.29, "energy_kcal_per_mol": -2.5}
{"distance_angstrom": 3.79, "energy_kcal_per_mol": -1.6}
{"distance_angstrom": 4.79, "energy_kcal_per_mol": -0.7}
{"distance_angstrom": 5.79, "energy_kcal_per_mol": -0.3}
{"distance_angstrom": 7.79, "energy_kcal_per_mol": -0.1}

**O=C=CCC=O and ethylene oxide, C1CO1, C···O**

{"distance_angstrom": 2.34, "energy_kcal_per_mol": -3.8}
{"distance_angstrom": 2.54, "energy_kcal_per_mol": -6.4}
{"distance_angstrom": 2.74, "energy_kcal_per_mol": -7.0}
{"distance_angstrom": 2.94, "energy_kcal_per_mol": -6.7}
{"distance_angstrom": 3.14, "energy_kcal_per_mol": -5.9}
{"distance_angstrom": 3.44, "energy_kcal_per_mol": -4.7}
{"distance_angstrom": 3.74, "energy_kcal_per_mol": -3.7}
{"distance_angstrom": 4.24, "energy_kcal_per_mol": -2.4}
{"distance_angstrom": 4.74, "energy_kcal_per_mol": -1.6}
{"distance_angstrom": 5.74, "energy_kcal_per_mol": -0.7}
{"distance_angstrom": 6.74, "energy_kcal_per_mol": -0.4}
{"distance_angstrom": 8.74, "energy_kcal_per_mol": -0.1}